# Computed conformers (gas phase, atoms numbered as in the SMILES, hydrogens last, ±0.1 kcal/mol)

## CSc1nnc(NC(F)F)o1

conformer: shape, ΔE (kcal/mol)
1: C1-S2-C3-N4 0°; N5-C6-N7-C8 -15°; C6-N7-C8-F9 -83°, 0.00
2: C1-S2-C3-N4 -1°; N5-C6-N7-C8 149°; C6-N7-C8-F9 169°, 0.78
3: C1-S2-C3-N4 0°; N5-C6-N7-C8 144°; C6-N7-C8-F9 71°, 2.37
4: C1-S2-C3-N4 -135°; N5-C6-N7-C8 -12°; C6-N7-C8-F9 -85°, 2.41
5: C1-S2-C3-N4 -137°; N5-C6-N7-C8 -146°; C6-N7-C8-F9 -165°, 3.23

## CSc1nnc(O)c(/N=C(/c2cnn[nH]2)S(N)(=O)=O)n1

1: C1-S2-C3-N4 4°; N5-C6-O7-H24 0°; C6-C8-N9-C10 -120°; N9-C10-C11-C12 9°; N9-C10-S16-N17 -79°; hydrogen bond N15-H···O18 2.02 Å; hydrogen bond N17-H···N20 2.17 Å, 0.00
2: C1-S2-C3-N4 4°; N5-C6-O7-H24 -1°; C6-C8-N9-C10 -119°; N9-C10-C11-C12 -177°; N9-C10-S16-N17 -79°; hydrogen bond N17-H···N20 2.20 Å, 0.43
3: C1-S2-C3-N4 5°; N5-C6-O7-H24 0°; C6-C8-N9-C10 -124°; N9-C10-C11-C12 7°; N9-C10-S16-N17 -84°; hydrogen bond N15-H···O19 2.02 Å; hydrogen bond N17-H···N20 2.26 Å, 1.11
4: C1-S2-C3-N4 3°; N5-C6-O7-H24 175°; C6-C8-N9-C10 -134°; N9-C10-C11-C12 12°; N9-C10-S16-N17 -79°; hydrogen bond O7-H···N9 2.23 Å; hydrogen bond N15-H···O19 2.00 Å; hydrogen bond N17-H···N20 2.12 Å, 2.71
5: C1-S2-C3-N4 -5°; N5-C6-O7-H24 -177°; C6-C8-N9-C10 133°; N9-C10-C11-C12 172°; N9-C10-S16-N17 85°; hydrogen bond O7-H···N9 2.25 Å; hydrogen bond N17-H···N20 2.27 Å, 4.88

## CSc1nnc(OCc2nccc(NN)n2)[nH]1

1: C1-S2-C3-N4 0°; N5-C6-O7-C8 -14°; C6-O7-C8-C9 -70°; O7-C8-C9-N10 -9°; C12-C13-N14-N15 168°, 0.00
2: C1-S2-C3-N4 2°; N5-C6-O7-C8 -13°; C6-O7-C8-C9 -70°; O7-C8-C9-N10 -11°; C12-C13-N14-N15 168°, 0.00
3: C1-S2-C3-N4 0°; N5-C6-O7-C8 134°; C6-O7-C8-C9 98°; O7-C8-C9-N10 -66°; C12-C13-N14-N15 170°; hydrogen bond N17-H···N10 1.98 Å, 1.39
4: C1-S2-C3-N4 0°; N5-C6-O7-C8 136°; C6-O7-C8-C9 97°; O7-C8-C9-N10 -67°; C12-C13-N14-N15 -175°; hydrogen bond N17-H···N10 1.97 Å, 1.48
5: C1-S2-C3-N4 -1°; N5-C6-O7-C8 2°; C6-O7-C8-C9 -180°; O7-C8-C9-N10 -93°; C12-C13-N14-N15 168°, 1.64

## CSc1nnc(S(N)(=O)=O)c2cncc(C(N)=O)c12

1: C1-S2-C3-N4 -9°; N5-C6-S7-N8 -1°; C6-S7-N8-H23 -64°; C14-C15-C16-N17 65°; C15-C16-N17-H27 177°, 0.00
2: C1-S2-C3-N4 -9°; N5-C6-S7-N8 -112°; C6-S7-N8-H23 101°; C14-C15-C16-N17 67°; C15-C16-N17-H27 19°, 4.51

## CSc1nnc(SCc2cc(Cl)cc(C(C)C)c2)o1

1: C1-S2-C3-N4 0°; N5-C6-S7-C8 -11°; C6-S7-C8-C9 -79°; S7-C8-C9-C10 -80°; C13-C14-C15-C16 -120°, 0.00
2: C1-S2-C3-N4 -1°; N5-C6-S7-C8 -14°; C6-S7-C8-C9 -74°; S7-C8-C9-C10 -71°; C13-C14-C15-C16 -44°, 0.55
3: C1-S2-C3-N4 1°; N5-C6-S7-C8 14°; C6-S7-C8-C9 78°; S7-C8-C9-C10 -104°; C13-C14-C15-C16 -116°, 0.87
4: C1-S2-C3-N4 0°; N5-C6-S7-C8 1°; C6-S7-C8-C9 180°; S7-C8-C9-C10 -83°; C13-C14-C15-C16 -119°, 1.34

## CSc1nnc(Sc2nnon2)c(F)c1C

1: C1-S2-C3-N4 0°; N5-C6-S7-C8 -10°; C6-S7-C8-N9 -71°, 0.00
2: C1-S2-C3-N4 0°; N5-C6-S7-C8 -122°; C6-S7-C8-N9 -174°, 0.30
3: C1-S2-C3-N4 0°; N5-C6-S7-C8 -130°; C6-S7-C8-N9 23°, 0.46